Bond dissociation enthalpies, calculated (isolated molecules, 298.15 K, machine-learned potential, ±2 kJ/mol)

CC(C)CC(=O)Cc1ccc(F)cc1:

{"bond": "C-C", "radicals_formed": "[CH3] + C[CH]CC(=O)Cc1ccc(F)cc1", "bond_dissociation_enthalpy_kj_per_mol": 371}
{"bond": "C-C", "radicals_formed": "C[CH]C + [CH2]C(=O)Cc1ccc(F)cc1", "bond_dissociation_enthalpy_kj_per_mol": 348}
{"bond": "C-C", "radicals_formed": "[CH2]C(C)C + O=[C]Cc1ccc(F)cc1", "bond_dissociation_enthalpy_kj_per_mol": 357}
{"bond": "C-C", "radicals_formed": "CC(C)C[C]=O + [CH2]c1ccc(F)cc1", "bond_dissociation_enthalpy_kj_per_mol": 301}
{"bond": "C-C", "radicals_formed": "[CH2]C(=O)CC(C)C + Fc1cc[c]cc1", "bond_dissociation_enthalpy_kj_per_mol": 411}
{"bond": "C-F", "radicals_formed": "CC(C)CC(=O)Cc1cc[c]cc1 + [F]", "bond_dissociation_enthalpy_kj_per_mol": 529}
{"bond": "C-H", "radicals_formed": "[CH2]C(C)CC(=O)Cc1ccc(F)cc1 + [H]", "bond_dissociation_enthalpy_kj_per_mol": 426}
{"bond": "C-H", "radicals_formed": "C[C](C)CC(=O)Cc1ccc(F)cc1 + [H]", "bond_dissociation_enthalpy_kj_per_mol": 407}
{"bond": "C-H", "radicals_formed": "CC(C)[CH]C(=O)Cc1ccc(F)cc1 + [H]", "bond_dissociation_enthalpy_kj_per_mol": 386}
{"bond": "C-H", "radicals_formed": "CC(C)CC(=O)[CH]c1ccc(F)cc1 + [H]", "bond_dissociation_enthalpy_kj_per_mol": 351}
{"bond": "C-H", "radicals_formed": "CC(C)CC(=O)Cc1[c]cc(F)cc1 + [H]", "bond_dissociation_enthalpy_kj_per_mol": 473}
{"bond": "C-H", "radicals_formed": "CC(C)CC(=O)Cc1c[c]c(F)cc1 + [H]", "bond_dissociation_enthalpy_kj_per_mol": 482}

CC(=O)NCC(=O)S:

{"bond": "C-C", "radicals_formed": "[CH3] + O=[C]NCC(=O)S", "bond_dissociation_enthalpy_kj_per_mol": 374}
{"bond": "C-N", "radicals_formed": "C[C]=O + [NH]CC(=O)S", "bond_dissociation_enthalpy_kj_per_mol": 404}
{"bond": "C-N", "radicals_formed": "CC([NH])=O + [CH2]C(=O)S", "bond_dissociation_enthalpy_kj_per_mol": 379}
{"bond": "C-C", "radicals_formed": "[CH2]NC(C)=O + O=[C]S", "bond_dissociation_enthalpy_kj_per_mol": 312}
{"bond": "C-S", "radicals_formed": "CC(=O)NC[C]=O + [SH]", "bond_dissociation_enthalpy_kj_per_mol": 316}
{"bond": "C-H", "radicals_formed": "[CH2]C(=O)NCC(=O)S + [H]", "bond_dissociation_enthalpy_kj_per_mol": 412}
{"bond": "N-H", "radicals_formed": "CC(=O)[N]CC(=O)S + [H]", "bond_dissociation_enthalpy_kj_per_mol": 454}
{"bond": "C-H", "radicals_formed": "CC(=O)N[CH]C(=O)S + [H]", "bond_dissociation_enthalpy_kj_per_mol": 342}
{"bond": "S-H", "radicals_formed": "CC(=O)NCC(=O)[S] + [H]", "bond_dissociation_enthalpy_kj_per_mol": 371}

CSC1CCC(O)CC1:

{"bond": "C-S", "radicals_formed": "[CH3] + OC1CCC([S])CC1", "bond_dissociation_enthalpy_kj_per_mol": 309}
{"bond": "C-S", "radicals_formed": "C[S] + OC1CC[CH]CC1", "bond_dissociation_enthalpy_kj_per_mol": 304}
{"bond": "C-O", "radicals_formed": "CSC1CC[CH]CC1 + [OH]", "bond_dissociation_enthalpy_kj_per_mol": 402}
{"bond": "C-H", "radicals_formed": "[CH2]SC1CCC(O)CC1 + [H]", "bond_dissociation_enthalpy_kj_per_mol": 393}
{"bond": "C-H", "radicals_formed": "CS[C]1CCC(O)CC1 + [H]", "bond_dissociation_enthalpy_kj_per_mol": 387}
{"bond": "C-H", "radicals_formed": "CSC1[CH]CC(O)CC1 + [H]", "bond_dissociation_enthalpy_kj_per_mol": 417}
{"bond": "C-H", "radicals_formed": "CSC1C[CH]C(O)CC1 + [H]", "bond_dissociation_enthalpy_kj_per_mol": 418}
{"bond": "C-H", "radicals_formed": "CSC1CC[C](O)CC1 + [H]", "bond_dissociation_enthalpy_kj_per_mol": 394}
{"bond": "O-H", "radicals_formed": "CSC1CCC([O])CC1 + [H]", "bond_dissociation_enthalpy_kj_per_mol": 443}

C=Cn1cccn1:

{"bond": "C-N", "radicals_formed": "[CH]=C + C1=C[N]N=C1", "bond_dissociation_enthalpy_kj_per_mol": 455}
{"bond": "C-H", "radicals_formed": "[CH]=Cn1cccn1 + [H]", "bond_dissociation_enthalpy_kj_per_mol": 473}
{"bond": "C-H", "radicals_formed": "C=[C]n1cccn1 + [H]", "bond_dissociation_enthalpy_kj_per_mol": 469}
{"bond": "C-H", "radicals_formed": "C=Cn1[c]ccn1 + [H]", "bond_dissociation_enthalpy_kj_per_mol": 501}
{"bond": "C-H", "radicals_formed": "C=Cn1c[c]cn1 + [H]", "bond_dissociation_enthalpy_kj_per_mol": 505}
{"bond": "C-H", "radicals_formed": "C=Cn1cc[c]n1 + [H]", "bond_dissociation_enthalpy_kj_per_mol": 490}

NC(=O)c1ccc(Cl)o1:

{"bond": "C-N", "radicals_formed": "[NH2] + O=[C]c1ccc(Cl)o1", "bond_dissociation_enthalpy_kj_per_mol": 421}
{"bond": "C-C", "radicals_formed": "N[C]=O + Clc1cc[c]o1", "bond_dissociation_enthalpy_kj_per_mol": 463}
{"bond": "C-Cl", "radicals_formed": "NC(=O)c1cc[c]o1 + [Cl]", "bond_dissociation_enthalpy_kj_per_mol": 422}
{"bond": "N-H", "radicals_formed": "[NH]C(=O)c1ccc(Cl)o1 + [H]", "bond_dissociation_enthalpy_kj_per_mol": 474}
{"bond": "C-H", "radicals_formed": "NC(=O)c1[c]cc(Cl)o1 + [H]", "bond_dissociation_enthalpy_kj_per_mol": 508}
{"bond": "C-H", "radicals_formed": "NC(=O)c1c[c]c(Cl)o1 + [H]", "bond_dissociation_enthalpy_kj_per_mol": 508}

CSc1cccc(OCS)c1:

{"bond": "C-S", "radicals_formed": "[CH3] + [S]c1cccc(OCS)c1", "bond_dissociation_enthalpy_kj_per_mol": 281}
{"bond": "C-S", "radicals_formed": "C[S] + SCOc1c[c]ccc1", "bond_dissociation_enthalpy_kj_per_mol": 362}
{"bond": "C-O", "radicals_formed": "CSc1c[c]ccc1 + [O]CS", "bond_dissociation_enthalpy_kj_per_mol": 420}
{"bond": "C-O", "radicals_formed": "CSc1cccc([O])c1 + [CH2]S", "bond_dissociation_enthalpy_kj_per_mol": 248}
{"bond": "C-S", "radicals_formed": "[CH2]Oc1cccc(SC)c1 + [SH]", "bond_dissociation_enthalpy_kj_per_mol": 302}
{"bond": "C-H", "radicals_formed": "[CH2]Sc1cccc(OCS)c1 + [H]", "bond_dissociation_enthalpy_kj_per_mol": 392}
{"bond": "C-H", "radicals_formed": "CSc1[c]ccc(OCS)c1 + [H]", "bond_dissociation_enthalpy_kj_per_mol": 475}
{"bond": "C-H", "radicals_formed": "CSc1c[c]cc(OCS)c1 + [H]", "bond_dissociation_enthalpy_kj_per_mol": 471}
{"bond": "C-H", "radicals_formed": "CSc1cc[c]c(OCS)c1 + [H]", "bond_dissociation_enthalpy_kj_per_mol": 472}
{"bond": "C-H", "radicals_formed": "CSc1cccc(O[CH]S)c1 + [H]", "bond_dissociation_enthalpy_kj_per_mol": 393}
{"bond": "S-H", "radicals_formed": "CSc1cccc(OC[S])c1 + [H]", "bond_dissociation_enthalpy_kj_per_mol": 364}
{"bond": "C-H", "radicals_formed": "CSc1[c]c(OCS)ccc1 + [H]", "bond_dissociation_enthalpy_kj_per_mol": 466}